Conformers (computed, gas phase, atoms numbered as in the SMILES, hydrogens last, machine-learned potential, ±0.4 kJ/mol):

**N#Cc1nc(OC[C@H]2[C@H]3CCNC[C@H]32)c[nH]1**

conformer	shape	relative energy (kJ/mol)
1	N4-C5-O6-C7 -5°; C5-O6-C7-C8 -75°; O6-C7-C8-C9 -148°	0.0
2	N4-C5-O6-C7 -1°; C5-O6-C7-C8 -178°; O6-C7-C8-C9 -149°	0.4
3	N4-C5-O6-C7 -12°; C5-O6-C7-C8 -74°; O6-C7-C8-C9 121°	1.6
4	N4-C5-O6-C7 -14°; C5-O6-C7-C8 -64°; O6-C7-C8-C9 -114°	4.3
5	N4-C5-O6-C7 -5°; C5-O6-C7-C8 -180°; O6-C7-C8-C9 -139°	6.5

**N#Cc1nc(OC[C@H]2[C@@H]3CCNC[C@@H]32)c[nH]1**

conformer	shape	relative energy (kJ/mol)
1	N4-C5-O6-C7 -7°; C5-O6-C7-C8 -74°; O6-C7-C8-C9 -145°	0.0
2	N4-C5-O6-C7 -21°; C5-O6-C7-C8 -79°; O6-C7-C8-C9 91°	0.4
3	N4-C5-O6-C7 -2°; C5-O6-C7-C8 180°; O6-C7-C8-C9 -150°	0.8
4	N4-C5-O6-C7 -2°; C5-O6-C7-C8 -178°; O6-C7-C8-C9 -151°	1.0
5	N4-C5-O6-C7 -23°; C5-O6-C7-C8 -80°; O6-C7-C8-C9 90°	1.3

**C=CC[C@](N)(C#N)B(O)O**

conformer	shape	relative energy (kJ/mol)
1	C1-C2-C3-C4 -113°; C2-C3-C4-N5 62°; C3-C4-N5-H16 -46°; C3-C4-B8-O9 -99°; C4-B8-O9-H18 -3°; hydrogen bond O9-H···N5 2.15 Å	0.0
2	C1-C2-C3-C4 -114°; C2-C3-C4-N5 179°; C3-C4-N5-H16 -49°; C3-C4-B8-O9 -94°; C4-B8-O9-H18 -4°; hydrogen bond O9-H···N5 2.15 Å	9.5
3	C1-C2-C3-C4 -103°; C2-C3-C4-N5 -57°; C3-C4-N5-H16 -70°; C3-C4-B8-O9 -142°; C4-B8-O9-H18 -1°; hydrogen bond O9-H···N5 2.17 Å	11.1

**N#CC/C=C/c1cccc(C(F)(F)F)c1**

conformer	shape	relative energy (kJ/mol)
1	C2-C3-C4-C5 -1°; C4-C5-C6-C7 -167°; C9-C10-C11-F12 156°	0.0
2	C2-C3-C4-C5 0°; C4-C5-C6-C7 -14°; C9-C10-C11-F12 -32°	1.3
3	C2-C3-C4-C5 -124°; C4-C5-C6-C7 -15°; C9-C10-C11-F12 -31°	4.1
4	C2-C3-C4-C5 -125°; C4-C5-C6-C7 11°; C9-C10-C11-F12 33°	4.4
5	C2-C3-C4-C5 -122°; C4-C5-C6-C7 -167°; C9-C10-C11-F12 -143°	4.6

**N#CC/C=C\c1cccc(C(F)(F)F)c1**

conformer	shape	relative energy (kJ/mol)
1	C2-C3-C4-C5 -102°; C4-C5-C6-C7 44°; C9-C10-C11-F12 -89°	0.0
2	C2-C3-C4-C5 102°; C4-C5-C6-C7 -43°; C9-C10-C11-F12 -69°	0.1
3	C2-C3-C4-C5 -104°; C4-C5-C6-C7 -138°; C9-C10-C11-F12 -136°	1.6
4	C2-C3-C4-C5 -139°; C4-C5-C6-C7 -42°; C9-C10-C11-F12 99°	3.4
5	C2-C3-C4-C5 -139°; C4-C5-C6-C7 -41°; C9-C10-C11-F12 -85°	3.4

**CO[C@H]1CC[C@@H](C(C)=O)C1**

conformer	shape	relative energy (kJ/mol)
1	C1-O2-C3-C4 180°; C5-C6-C7-C8 -53°	0.0
2	C1-O2-C3-C4 75°; C5-C6-C7-C8 163°	2.9
3	C1-O2-C3-C4 76°; C5-C6-C7-C8 76°	3.8
4	C1-O2-C3-C4 69°; C5-C6-C7-C8 -172°	4.7
5	C1-O2-C3-C4 173°; C5-C6-C7-C8 -172°	6.1